Bonds broken and formed (calculated, gas phase, 298.15 K, bond dissociation enthalpies in kcal/mol, machine-learned potential, ±0.5 kcal/mol)

NCC1CCNC1F + [H][H] -> CN + FC1CCCN1
Broken: C-C in NCC1CCNC1F 81.1, H-H in [H][H] 104.1
Formed: C-H in CN 92.7, C-H in FC1CCCN1 98.4
ΔH = 185.2 - 191.1 = -5.9 kcal/mol

NCC1CN1C(F)(F)F + F -> FCC1CN1C(F)(F)F + N
Broken: C-N in NCC1CN1C(F)(F)F 85.4, F-H in F 136.3
Formed: C-F in FCC1CN1C(F)(F)F 109.8, N-H in N 107.2
ΔH = 221.7 - 217.0 = 4.7 kcal/mol

NCC1NCCCN1 + Br -> NBr + CC1NCCCN1
Broken: N-C in NCC1NCCCN1 87.5, Br-H in Br 87.2
Formed: N-Br in NBr 52.1, C-H in CC1NCCCN1 102.6
ΔH = 174.7 - 154.7 = 20.0 kcal/mol